Bond lengths and angles of Nc1cc(C(F)F)cc2c1[C@@H](S)O[C@H](O)C2 (computed, isolated molecules, atoms numbered as in the SMILES, hydrogens last):

bond     length (Å)
N1-C2    1.393
C2:C3    1.394
C3:C4    1.388
C4-C5    1.501
C5-F6    1.359
C5-F7    1.358
C4:C8    1.388
C8:C9    1.392
C9:C10   1.395
C10-C11  1.505
C11-S12  1.854
C11-O13  1.396
O13-C14  1.425
C14-O15  1.384
C14-C16  1.504
C10:C2   1.406
C16-C9   1.506
N1-H17   1.010
N1-H18   1.007
C3-H19   1.081
C5-H20   1.090
C8-H21   1.081
C11-H22  1.088
S12-H23  1.339
C14-H24  1.096
O15-H25  0.960
C16-H26  1.090
C16-H27  1.092

angle       value (degrees)
N1-C2-C3    120.5
N1-C2-C10   120.2
C3-C2-C10   119.2
C2-C3-C4    120.3
C3-C4-C5    119.6
C3-C4-C8    120.6
C5-C4-C8    119.8
C4-C5-F6    110.8
C4-C5-F7    110.7
F6-C5-F7    107.3
C4-C8-C9    119.8
C8-C9-C10   120.0
C8-C9-C16   119.9
C10-C9-C16  120.0